## Reaction thermochemistry, calculated (gas phase, 298.15 K, ±0.7 kcal/mol)

| reaction | reaction enthalpy (kcal/mol) |
| --- | --- |
| CSN1CCC(C(C)C)CC1 + ClCl -> CSN1CCC(C(C)(C)Cl)CC1 + Cl | -32.1 |
| CSN1CCC(C)CC1 + ClCl -> CSN1CCC(C)CC1Cl + Cl | -35.4 |
| CSN1CCC(C=O)CC1 + NO -> CSN1CCC(C=NO)CC1 + O | -13.1 |
| CSN1CCC(CN)CC1 + C -> CN + CSN1CCC(C)CC1 | 4.3 |
| CSN1CCC(Cl)CC1 + ClCl -> ClCSN1CCC(Cl)CC1 + Cl | -27.2 |
| CSN1CCC(N(C)C)CC1 + ClCl -> CSN1CCC(N(C)C)C(Cl)C1 + Cl | -28.9 |